# Geometry, computed (gas phase, Å, at the energy minimum)

27
C9H16N2
H -2.73 -1.13 0.56
C 1.07 0.95 -2.00
H -1.40 -1.66 -1.35
H 2.55 1.42 -0.08
H 1.83 0.75 2.31
C 1.25 0.78 1.38
H 0.90 -1.28 1.35
C -0.02 -0.32 -0.27
H 1.85 -0.95 -1.26
H -0.37 2.43 -2.03
C -0.84 -1.60 -0.42
C -0.85 0.92 -0.70
H 0.68 0.41 -2.88
H -1.61 0.31 2.01
H 1.96 1.51 -2.31
H -1.33 1.43 0.14
H 0.72 1.74 1.33
H -1.94 -2.54 1.23
C -1.76 -1.54 0.83
C -1.05 -0.62 1.87
C 0.30 -0.37 1.22
C 1.35 -0.05 -0.89
N 0.09 1.82 -1.36
H -0.17 -2.46 -0.37
H -0.97 -1.09 2.85
N 2.14 0.55 0.22
H -1.65 0.59 -1.38
SMILES: C1C[C@@H]2CN[C@@H]3CNC[C@]23C1

32
C10H19N3
C 0.59 -0.10 -2.68
C 0.97 -0.45 -0.35
H 0.63 1.00 -2.69
C -0.27 -0.21 1.88
H 2.77 0.08 -2.80
C 2.16 -1.11 -1.07
H -1.77 2.01 0.77
H -0.41 -1.60 -1.50
C 0.64 -1.06 0.99
H 2.17 -1.51 -3.22
H 1.20 0.61 -0.21
H -2.07 0.18 -1.92
H -1.17 1.66 3.58
N -1.94 1.53 1.65
C -0.87 1.91 2.55
N 0.28 1.13 2.11
H -0.37 -0.75 2.84
H 0.09 -0.42 -3.59
H 0.18 -2.04 0.85
C -1.38 0.23 -1.07
H -3.07 -0.26 -0.03
H -2.40 -0.46 2.07
H 1.57 -1.23 1.55
H -1.12 1.28 -0.94
N -2.08 -0.35 0.08
H 1.02 1.11 2.80
C 2.02 -0.67 -2.54
H 2.06 -2.19 -0.98
H -0.67 2.98 2.50
H 3.11 -0.83 -0.63
C -1.73 0.08 1.41
C -0.13 -0.55 -1.41
SMILES: C1C[C@@H]2CN[C@@H]3NCN[C@@H]3C[C@H]2C1

32
C10H19N3
C -2.41 -0.75 -0.92
H 1.62 -2.11 -1.00
C -2.18 -1.47 -2.23
C 0.00 -0.78 -1.35
H 1.86 2.42 3.51
N 2.03 -0.45 0.17
C -0.73 -1.92 -2.09
C -1.15 0.09 -0.73
H 0.54 -0.16 -2.08
H 3.19 1.41 1.25
H -1.80 1.32 0.88
H -1.24 0.97 -1.38
H -0.14 1.76 2.84
H -0.69 -2.82 -1.47
N 2.48 1.15 1.92
H 2.38 0.18 -0.55
H 1.08 -0.41 1.98
H -2.28 -0.77 -3.07
H -3.32 -0.14 -0.90
C -0.99 0.62 0.69
H -2.49 -1.48 -0.11
H 0.64 1.87 0.04
H -2.86 -2.30 -2.41
C 1.48 0.32 1.26
H 2.19 3.24 1.98
C 0.35 1.30 0.93
C 1.77 2.34 2.43
H -0.25 -2.17 -3.04
C 1.07 -1.37 -0.42
N 0.35 2.21 2.07
H 0.59 -1.92 0.40
H -1.10 -0.20 1.41
SMILES: C1C[C@@H]2CN[C@H]3NCN[C@@H]3C[C@@H]2C1

29
C10H17NS
H 1.58 1.38 1.17
C 0.32 -0.34 1.39
H -0.69 1.92 -2.01
C -0.64 0.17 2.45
H -2.77 0.52 2.06
C -2.03 -0.27 1.93
H 0.25 -1.76 -1.05
S 1.68 1.51 -1.83
H 3.34 -0.04 0.11
C -0.45 -0.10 0.10
C 1.74 -0.21 -1.12
H -0.51 0.99 -0.01
H -1.39 -0.35 -2.49
C -1.84 -0.63 0.43
H -1.86 -1.71 0.29
H -0.59 1.26 2.49
H 2.29 0.11 2.19
H 0.04 1.64 -3.59
N 2.38 -0.33 0.16
H -2.62 -0.20 -0.20
H 2.31 -0.81 -1.82
H 0.46 -1.43 1.51
C -0.31 -0.18 -2.43
H 0.16 -0.72 -3.26
C 0.27 -0.67 -1.11
C 1.69 0.29 1.29
C 0.02 1.31 -2.55
H -0.43 -0.21 3.45
H -2.40 -1.14 2.48
SMILES: C1C[C@@H]2CN[C@@H]3SCC[C@@H]3[C@H]2C1